Geometry and vibrations of C[S@@](=O)[SiH2]CC(=O)O, C3H8O3SSi, computed (gas phase, Å, at the energy minimum):

Harmonic vibrations (cm^-1): 47, 117, 124, 177, 190, 210, 225, 291, 356, 431, 452, 513, 579, 631, 688, 699, 711, 822, 856, 910, 946, 953, 965, 982, 1016, 1114, 1190, 1288, 1341, 1436, 1447, 1454, 1484, 1820, 2266, 2284, 3044, 3059, 3128, 3150, 3158, 3261
Zero-point energy: 71.2 kcal/mol
Entropy at 298.15 K (vibrations below 60 cm^-1 counted as 60): 408.0 J/(mol K)
Rotational constants (GHz): 2.145, 1.078, 0.927

16
C[S@@](=O)[SiH2]CC(=O)O C3H8O3SSi
H 1.8147 -1.2587 0.0227
C -1.0668 -0.6623 1.4513
H 0.8407 -0.8682 -2.5830
C -0.0383 -0.3312 -2.2291
O -0.6994 1.8018 -0.7405
O -1.9157 -0.1951 0.5320
H -1.5832 0.6490 0.1371
Si 1.4463 0.1115 0.4183
H 2.6347 0.9018 0.7749
H -0.1575 1.2626 1.8079
H 0.5704 -0.1044 2.6849
H -0.6553 -0.9614 -1.5932
H -0.6173 0.0349 -3.0734
S 0.5292 1.1309 -1.3363
O -1.2376 -1.7244 1.9876
C 0.1350 0.2132 1.7387